## Calculated tautomeric equilibria (isolated molecules, 298.15 K, ±0.4 to 0.8 kcal/mol)

tautomer A: tautomer B, ΔH (A to B) (kcal/mol), ΔG (A to B) (kcal/mol)
- C=CCCC(Br)NC(C)=O: C=CCCC(Br)N=C(C)O, 12.0, 12.7
- C=CCCC(Br)NC(C)=O: C=CCCC(Br)NC(=C)O, 24.2, 25.0
- FC(F)(F)OC=CS: FC(F)(F)OCC=S, 3.9, 3.6
- Cc1ccnnc1S: CC1C=CN=NC1=S, 35.5, 35.3
- Cc1ccnnc1S: Cc1ccn[nH]c1=S, -5.8, -5.4
- CC(=O)c1c(C(C)C)cnc(B(O)O)c1S(C)(=O)=O: C=C(O)c1c(C(C)C)cnc(B(O)O)c1S(C)(=O)=O, 11.1, 11.7